# Computed electron affinities of radicals (isolated molecules, 298.15 K, machine-learned potential, ±3 kJ/mol)

radical	anion	electron affinity (kJ/mol)
CC(=O)c1[nH]c(CN)nc1N[CH]C(N)=O	CC(=O)c1[nH]c(CN)nc1N[CH-]C(N)=O	134
[CH2]C(=O)c1[nH]c(CN)nc1NCC(N)=O	[CH2-]C(=O)c1[nH]c(CN)nc1NCC(N)=O	227
CC(=O)c1[nH]c(CN)nc1[N]CC(N)=O	CC(=O)c1[nH]c(CN)nc1[N-]CC(N)=O	239
CC(=O)C1=C(NCC(N)=O)N=C(CN)[N]1	CC(=O)c1[n-]c(CN)nc1NCC(N)=O	288
[CH2]C(=O)Sc1nnns1	[CH2-]C(=O)Sc1nnns1	309
CC(=O)c1[nH]c(CN)nc1NCC([NH])=O	CC(=O)c1[nH]c(CN)nc1NCC([NH-])=O	331